Calculated reaction energies (gas phase, 298.15 K, from a machine-learned potential, ±0.9 kcal/mol)

{"reaction": "CC(=O)CC1COC(=O)C1c1cccs1 + [H][H] (hydrogen) -> CC(O)CC1COC(=O)C1c1cccs1", "type": "hydrogenation of the C=O bond", "heat_of_reaction_kcal_per_mol": -13.8, "gibbs_energy_of_reaction_kcal_per_mol": -4.7}
{"reaction": "CC(=O)CC1COC(=O)C1c1cccs1 + ClCl (chlorine) -> CC(=O)CC1COC(=O)C1c1cc(Cl)cs1 + Cl (hydrogen chloride)", "type": "chlorination of the aromatic ring", "heat_of_reaction_kcal_per_mol": -27.3, "gibbs_energy_of_reaction_kcal_per_mol": -26.4}
{"reaction": "CC(=O)CC1COC(=O)C1c1cccs1 + O[N+](=O)[O-] (nitric acid) -> CC(=O)CC1COC(=O)C1c1cc([N+](=O)[O-])cs1 + O (water)", "type": "nitration of the aromatic ring with nitric acid", "heat_of_reaction_kcal_per_mol": -28.3, "gibbs_energy_of_reaction_kcal_per_mol": -27.0}
{"reaction": "CC(=O)CC1COC(=O)C1c1cccs1 + CN (methylamine) -> CN=C(C)CC1COC(=O)C1c1cccs1 + O (water)", "type": "imine formation with methylamine", "heat_of_reaction_kcal_per_mol": -0.7, "gibbs_energy_of_reaction_kcal_per_mol": 0.6}
{"reaction": "CC(=O)CC1COC(=O)C1c1cccs1 + ClCl (chlorine) -> CC(=O)C(Cl)C1COC(=O)C1c1cccs1 + Cl (hydrogen chloride)", "type": "chlorination of a saturated carbon", "heat_of_reaction_kcal_per_mol": -27.4, "gibbs_energy_of_reaction_kcal_per_mol": -26.6}
{"reaction": "CC(=O)CC1COC(=O)C1c1cccs1 + C#N (hydrogen cyanide) -> CC(O)(C#N)CC1COC(=O)C1c1cccs1", "type": "addition of hydrogen cyanide to the carbonyl group", "heat_of_reaction_kcal_per_mol": -9.6, "gibbs_energy_of_reaction_kcal_per_mol": 2.4}
{"reaction": "CC(=O)CC1COC(=O)C1c1cccs1 + CO (methanol) -> COC(C)(O)CC1COC(=O)C1c1cccs1", "type": "addition of methanol to the carbonyl group", "heat_of_reaction_kcal_per_mol": -8.0, "gibbs_energy_of_reaction_kcal_per_mol": 5.9}
{"reaction": "CC(=O)CC1COC(=O)C1c1cccs1 + O[N+](=O)[O-] (nitric acid) -> CC(=O)CC1COC(=O)C1c1ccc([N+](=O)[O-])s1 + O (water)", "type": "nitration of the aromatic ring with nitric acid", "heat_of_reaction_kcal_per_mol": -26.1, "gibbs_energy_of_reaction_kcal_per_mol": -24.4}